Calculated positions (Å) and forces (kJ/mol/Å, ±0.9), a distorted molecule. Atoms in the order of the SMILES, hydrogens last

# O=C[C@H](C[C@H]1CO1)c1ccc(C(F)(F)F)cc1

Energy above the relaxed shape: 28.3 kJ/mol

O1: at (1.112, 3.609, 0.136); force (0.0, -1.7, 0.6)
C2: at (1.538, 2.485, 0.235); force (1.0, 0.6, -0.3)
C3: at (1.027, 1.307, -0.565); force (1.4, -2.5, -2.0)
C4: at (-0.031, 1.728, -1.584); force (-1.0, -2.0, 1.6)
C5: at (-0.459, 0.562, -2.423); force (1.0, 1.2, -3.4)
C6: at (-0.608, 0.671, -3.872); force (-1.1, -1.4, 1.8)
O7: at (0.550, 0.050, -3.303); force (0.6, -0.1, 0.9)
C8: at (0.531, 0.242, 0.386); force (-8.8, -26.0, 18.3)
C9: at (0.975, -1.075, 0.283); force (-5.6, -156.0, 54.9)
C10: at (0.520, -2.137, 1.134); force (-216.8, 645.1, 48.7)
C11: at (-0.440, -1.718, 2.114); force (93.9, -114.5, -72.8)
C12: at (-0.998, -2.784, 3.010); force (-9.8, 11.7, 6.7)
F13: at (-0.113, -3.760, 3.235); force (1.0, -2.2, 0.5)
F14: at (-2.083, -3.361, 2.471); force (-1.7, -2.5, 0.0)
F15: at (-1.368, -2.296, 4.198); force (-2.5, -1.6, 6.0)
C16: at (-0.893, -0.409, 2.231); force (20.8, -12.6, -19.6)
C17: at (-0.406, 0.564, 1.370); force (1.7, 2.4, -2.6)
H18: at (2.345, 2.246, 0.950); force (-0.6, 0.4, -0.3)
H19: at (1.888, 0.899, -1.104); force (0.3, 0.1, 0.5)
H20: at (-0.893, 2.154, -1.067); force (0.0, 0.0, -0.3)
H21: at (0.383, 2.509, -2.221); force (-0.1, 1.3, -0.7)
H22: at (-1.019, -0.216, -1.917); force (-0.6, -0.4, 0.6)
H23: at (-1.273, -0.004, -4.395); force (0.1, 0.9, -0.3)
H24: at (-0.424, 1.626, -4.348); force (0.4, 0.5, -0.3)
H25: at (1.697, -1.335, -0.479); force (5.9, 11.6, -10.7)
H26: at (0.843, -3.073, 1.056); force (120.0, -347.5, -28.6)
H27: at (-1.611, -0.151, 2.996); force (0.2, -4.8, 0.9)
H28: at (-0.757, 1.585, 1.465); force (-0.1, 0.0, 0.1)

Bond to hydrogen, length, relaxed length, force on H away from its neighbour:
C2–H18 1.104 1.104 -0.7
C3–H19 1.095 1.095 0.0
C4–H20 1.092 1.092 -0.1
C4–H21 1.090 1.090 1.3
C5–H22 1.084 1.084 0.9
C6–H23 1.082 1.082 -0.5
C6–H24 1.083 1.083 0.6
C9–H25 1.081 1.081 8.7
C10–H26 0.993 1.080 368.7
C16–H27 1.080 1.080 -0.6
C17–H28 1.084 1.084 0.0